## Geometry and vibrations, calculated (isolated molecules, Å, at the energy minimum)

### CCO[SiH2]O, C2H8O2Si

13
CCO[SiH2]O C2H8O2Si
H 0.0082 -0.7547 1.3970
C -0.5733 -0.2982 0.5943
H -0.9454 -1.1034 -0.0466
H -2.3076 0.9425 0.3528
H 3.1271 -0.5760 -0.3381
H 1.7663 1.2613 -1.9750
H -1.3492 1.3022 1.7913
H 0.4478 -0.7870 -2.2999
O 2.4250 -0.9554 -0.8650
Si 1.2254 0.0397 -1.3644
C -1.7234 0.5008 1.1575
O 0.2726 0.5680 -0.1558
H -2.3736 -0.1400 1.7519

Frequencies (harmonic, cm-1): 26, 79, 185, 250, 275, 317, 423, 655, 752, 799, 818, 861, 914, 951, 980, 992, 1129, 1145, 1192, 1326, 1404, 1433, 1492, 1507, 1529, 2278, 2286, 3013, 3048, 3064, 3129, 3137, 3907
Zero-point energy: 270.9 kJ/mol
Entropy at 298.15 K (vibrations below 60 cm^-1 counted as 60): 351.6 J/(mol K)
Rotational constants (GHz): 11.675, 1.888, 1.746

### CCO[SiH2]S(C)(=O)=O, C3H10O3SSi

18
CCO[SiH2]S(C)(=O)=O C3H10O3SSi
H 0.3996 -1.6006 1.3981
H 1.7639 -0.5017 -0.7582
H 0.6950 -0.9703 3.0452
C 0.2575 0.4219 -1.9720
H -0.9567 -1.4700 2.5733
H 2.2987 -0.0683 -2.3825
O 0.9619 1.1538 1.2426
H -1.9230 1.9875 -0.2543
O -1.0080 1.3083 2.7764
H 1.2469 -1.4720 -2.1551
Si -1.6359 0.5595 -0.0535
O -0.8676 -0.1510 -1.2830
H 0.4633 1.4217 -1.5854
C -0.0214 -1.0379 2.2280
H -0.0275 0.5062 -3.0193
S -0.3077 0.6335 1.7080
H -2.8044 -0.2553 0.2954
C 1.4654 -0.4654 -1.8038

Frequencies (harmonic, cm-1): 43, 54, 79, 107, 150, 189, 194, 238, 294, 330, 346, 402, 450, 556, 581, 718, 754, 777, 818, 856, 937, 961, 968, 987, 1116, 1129, 1148, 1202, 1320, 1333, 1337, 1404, 1432, 1454, 1461, 1495, 1507, 1528, 2279, 2308, 3043, 3048, 3050, 3098, 3128, 3142, 3157, 3168
Zero-point energy: 359.3 kJ/mol
Entropy at 298.15 K (vibrations below 60 cm^-1 counted as 60): 435.8 J/(mol K)
Rotational constants (GHz): 2.299, 1.005, 0.864